# Bond strengths (calculated, isolated molecules, 298.15 K, some bonds left out, machine-learned potential, ±2 kJ/mol)

## CC(=O)NCC(=O)OOC(C)=O

bond: radicals formed; bond dissociation enthalpy (kJ/mol)
N-H: CC(=O)[N]CC(=O)OOC(C)=O + [H]; 461.3
C-H: [CH2]C(=O)OOC(=O)CNC(C)=O + [H]; 416.0
C-H: [CH2]C(=O)NCC(=O)OOC(C)=O + [H]; 412.5
C-N: C[C]=O + CC(=O)OOC(=O)C[NH]; 402.8
C-N: CC([NH])=O + [CH2]C(=O)OOC(C)=O; 382.2
C-C: [CH3] + CC(=O)OOC(=O)CN[C]=O; 374.5
C-O: CC(=O)NCC(=O)O[O] + C[C]=O; 362.0
C-O: CC(=O)NC[C]=O + CC(=O)O[O]; 358.3
C-H: CC(=O)N[CH]C(=O)OOC(C)=O + [H]; 351.6
O-O: CC(=O)NCC([O])=O + CC([O])=O; 149.9

## CC(=O)OCC(=O)OOC(C)=O

C-O: C[C]=O + CC(=O)OOC(=O)C[O]; 425.8
C-H: [CH2]C(=O)OOC(=O)COC(C)=O + [H]; 419.5
C-H: [CH2]C(=O)OCC(=O)OOC(C)=O + [H]; 417.1
C-H: CC(=O)O[CH]C(=O)OOC(C)=O + [H]; 406.8
C-C: [CH3] + CC(=O)OOC(=O)CO[C]=O; 404.8
C-O: CC(=O)OCC(=O)O[O] + C[C]=O; 359.1
C-O: CC(=O)OC[C]=O + CC(=O)O[O]; 353.3
C-O: CC([O])=O + [CH2]C(=O)OOC(C)=O; 344.2
O-O: CC(=O)OCC([O])=O + CC([O])=O; 149.9

## CC(=O)OOC(=O)CB(O)O

B-O: CC(=O)OOC(=O)C[B]O + [OH]; 628.5
O-H: CC(=O)OOC(=O)CB([O])O + [H]; 489.7
C-B: [CH2]C(=O)OOC(C)=O + O[B]O; 449.3
C-H: CC(=O)OOC(=O)[CH]B(O)O + [H]; 423.7
C-H: [CH2]C(=O)OOC(=O)CB(O)O + [H]; 415.6
C-O: C[C]=O + [O]OC(=O)CB(O)O; 372.7
C-O: CC(=O)O[O] + O=[C]CB(O)O; 371.5
O-O: CC([O])=O + [O]C(=O)CB(O)O; 159.6

## CC(=O)OOC(=O)CC#N

C-C: [CH2]C(=O)OOC(C)=O + [C]#N; 468.3
C-H: [CH2]C(=O)OOC(=O)CC#N + [H]; 415.9
C-H: CC(=O)OOC(=O)[CH]C#N + [H]; 384.0
C-O: C[C]=O + N#CCC(=O)O[O]; 362.8
C-O: CC(=O)O[O] + N#CC[C]=O; 354.6
O-O: CC([O])=O + N#CCC([O])=O; 149.8

## CC(=O)OOC(=O)CC(F)F

C-F: CC(=O)OOC(=O)C[CH]F + [F]; 506.2
C-H: CC(=O)OOC(=O)C[C](F)F + [H]; 431.6
C-H: [CH2]C(=O)OOC(=O)CC(F)F + [H]; 415.8
C-H: CC(=O)OOC(=O)[CH]C(F)F + [H]; 415.5
C-C: [CH2]C(=O)OOC(C)=O + F[CH]F; 378.7
C-O: C[C]=O + [O]OC(=O)CC(F)F; 363.2
C-O: CC(=O)O[O] + O=[C]CC(F)F; 360.5
O-O: CC([O])=O + [O]C(=O)CC(F)F; 152.7

## CC(=O)OOC(=O)CCC#N

C-C: [CH2]CC(=O)OOC(C)=O + [C]#N; 501.5
C-H: [CH2]C(=O)OOC(=O)CCC#N + [H]; 415.7
C-H: CC(=O)OOC(=O)[CH]CC#N + [H]; 404.4
C-H: CC(=O)OOC(=O)C[CH]C#N + [H]; 392.5
C-O: C[C]=O + N#CCCC(=O)O[O]; 364.9
C-O: CC(=O)O[O] + N#CCC[C]=O; 358.5
C-C: [CH2]C(=O)OOC(C)=O + [CH2]C#N; 331.2
O-O: CC([O])=O + N#CCCC([O])=O; 152.2

## CC(=O)OOC(=O)CCF

C-F: [CH2]CC(=O)OOC(C)=O + [F]; 469.8
C-H: CC(=O)OOC(=O)C[CH]F + [H]; 421.3
C-H: [CH2]C(=O)OOC(=O)CCF + [H]; 419.2
C-H: CC(=O)OOC(=O)[CH]CF + [H]; 404.6
C-C: [CH2]C(=O)OOC(C)=O + [CH2]F; 369.3
C-O: C[C]=O + [O]OC(=O)CCF; 361.7
C-O: CC(=O)O[O] + O=[C]CCF; 360.1
O-O: CC([O])=O + [O]C(=O)CCF; 150.2

## CC(=O)OOC(=O)CCN

N-H: CC(=O)OOC(=O)CC[NH] + [H]; 424.9
C-H: [CH2]C(=O)OOC(=O)CCN + [H]; 415.2
C-H: CC(=O)OOC(=O)[CH]CN + [H]; 400.6
C-H: CC(=O)OOC(=O)C[CH]N + [H]; 385.2
C-N: [CH2]CC(=O)OOC(C)=O + [NH2]; 365.2
C-O: C[C]=O + NCCC(=O)O[O]; 362.3
C-O: CC(=O)O[O] + NCC[C]=O; 360.5
C-C: [CH2]C(=O)OOC(C)=O + [CH2]N; 338.9
O-O: CC([O])=O + NCCC([O])=O; 149.8